Computed conformers (gas phase, atoms numbered as in the SMILES, hydrogens last, from a machine-learned potential, ±0.1 kcal/mol)

CC(C)/C=C\[C@H]1C[C@H]1S:

conformer	shape	energy above the lowest (kcal/mol)
1	C1-C2-C4-C5 116°; C4-C5-C6-C7 151°; C7-C8-S9-H23 140°	0.00
2	C1-C2-C4-C5 121°; C4-C5-C6-C7 -162°; C7-C8-S9-H23 -86°	0.98
3	C1-C2-C4-C5 122°; C4-C5-C6-C7 75°; C7-C8-S9-H23 147°	1.46
4	C1-C2-C4-C5 117°; C4-C5-C6-C7 59°; C7-C8-S9-H23 -73°	1.81

CC(C)/C=C\[C@H]1C[C@@H]1S:

conformer	shape	energy above the lowest (kcal/mol)
1	C1-C2-C4-C5 114°; C4-C5-C6-C7 -148°; C7-C8-S9-H23 -145°	0.00
2	C1-C2-C4-C5 -124°; C4-C5-C6-C7 -143°; C7-C8-S9-H23 77°	0.08
3	C1-C2-C4-C5 116°; C4-C5-C6-C7 57°; C7-C8-S9-H23 -144°	0.34
4	C1-C2-C4-C5 116°; C4-C5-C6-C7 59°; C7-C8-S9-H23 74°	0.37
5	C1-C2-C4-C5 117°; C4-C5-C6-C7 -143°; C7-C8-S9-H23 -38°	2.00

CC(C)/C=C/[C@H]1C[C@H]1[SiH3]:

conformer	shape	energy above the lowest (kcal/mol)
1	C1-C2-C4-C5 117°; C4-C5-C6-C7 18°	0.00
2	C1-C2-C4-C5 -2°; C4-C5-C6-C7 20°	0.29
3	C1-C2-C4-C5 120°; C4-C5-C6-C7 -154°	1.18

CC(C)/C=C\[C@H]1C[C@H]1[SiH3]:

conformer	shape	energy above the lowest (kcal/mol)
1	C1-C2-C4-C5 106°; C4-C5-C6-C7 159°	0.00
2	C1-C2-C4-C5 128°; C4-C5-C6-C7 -168°	0.25
3	C1-C2-C4-C5 119°; C4-C5-C6-C7 54°	1.14
4	C1-C2-C4-C5 -8°; C4-C5-C6-C7 -170°	3.20
5	C1-C2-C4-C5 11°; C4-C5-C6-C7 -172°	3.33

C[C@H]1C[C@H]1/C=C/C#N:

conformer	shape	energy above the lowest (kcal/mol)
1	C3-C4-C5-C6 -148°	0.00
2	C3-C4-C5-C6 -13°	1.12

17
C[C@H]1C[C@H]1/C=C/C#N conformer 1, 0.00 kcal/mol
C -1.1225 -1.7634 0.2888
C -1.4042 -0.4758 -0.4373
C -1.6048 0.7962 0.3158
C -0.3630 0.6248 -0.5376
C 0.9418 0.4814 0.1082
C 2.0856 0.9327 -0.4261
C 3.3391 0.7747 0.2389
N 4.3633 0.6530 0.7674
H -0.6040 -1.5898 1.2302
H -0.5099 -2.4325 -0.3146
H -2.0556 -2.2751 0.5207
H -1.9964 -0.5859 -1.3357
H -1.4612 0.7604 1.3867
H -2.3448 1.5043 -0.0230
H -0.3480 1.1703 -1.4710
H 0.9821 -0.0112 1.0717
H 2.1026 1.4358 -1.3830

17
C[C@H]1C[C@H]1/C=C/C#N conformer 2, 1.12 kcal/mol
C 1.8308 0.6267 -0.0205
C 0.5781 1.3970 0.2918
C -0.5531 1.4205 -0.6919
C -0.7277 0.6833 0.6061
C -0.7880 -0.7863 0.6816
C -0.9516 -1.6096 -0.3618
C -0.9691 -3.0295 -0.2012
N -0.9840 -4.1826 -0.0887
H 2.5069 1.2312 -0.6241
H 1.6064 -0.2818 -0.5770
H 2.3561 0.3405 0.8902
H 0.7297 2.3059 0.8581
H -0.4212 0.8350 -1.5905
H -1.1131 2.3326 -0.8271
H -1.3319 1.1780 1.3547
H -0.6861 -1.2248 1.6678
H -1.0822 -1.2360 -1.3672

C[C@H]1C[C@H]1/C=C\C#N:

conformer	shape	energy above the lowest (kcal/mol)
1	C3-C4-C5-C6 -147°	0.00
2	C3-C4-C5-C6 -28°	2.28

17
C[C@H]1C[C@H]1/C=C\C#N conformer 1, 0.00 kcal/mol
C 1.7370 0.5493 1.1769
C 0.5258 -0.3398 1.2597
C -0.8314 0.2390 1.4745
C -0.4979 -0.4009 0.1394
C -0.3571 0.4446 -1.0448
C -0.6818 0.0786 -2.2946
C -1.2115 -1.2142 -2.5945
N -1.6419 -2.2615 -2.8416
H 2.5018 0.1174 0.5320
H 2.1689 0.6897 2.1671
H 1.4859 1.5353 0.7896
H 0.7035 -1.3005 1.7233
H -0.9104 1.3171 1.4873
H -1.5368 -0.2794 2.1048
H -0.9323 -1.3735 -0.0443
H 0.0337 1.4448 -0.9081
H -0.5557 0.7541 -3.1268

17
C[C@H]1C[C@H]1/C=C\C#N conformer 2, 2.28 kcal/mol
C -0.0760 -1.4299 1.3667
C 0.6005 -0.0871 1.3228
C 1.3946 0.3002 0.1114
C 0.0947 1.0018 0.3934
C -1.1377 0.7977 -0.3908
C -1.2539 0.4489 -1.6797
C -0.1520 0.2355 -2.5656
N 0.7046 0.0550 -3.3247
H -0.9348 -1.4226 2.0378
H 0.6173 -2.1950 1.7142
H -0.4244 -1.7230 0.3768
H 0.9704 0.2721 2.2734
H 1.4207 -0.4104 -0.7003
H 2.3016 0.8704 0.2399
H 0.1730 2.0016 0.8019
H -2.0667 0.9589 0.1453
H -2.2318 0.3259 -2.1227